Calculated isomers (isolated molecules, 298.15 K):

C12H13NO2 (±0.2 kcal/mol)

isomer: relative enthalpy (kcal/mol)
CC(=O)Cc1cccc(/C=C\C(N)=O)c1: 2.7
CC(=O)Cc1cccc(/C=C/C(N)=O)c1: 0.0

C7H9F3N2O2 (±0.6 kcal/mol)

OCCOCc1cc(C(F)(F)F)[nH]n1: 48.9
CC(=O)NN1C[C@H](C(F)(F)F)CC1=O: 15.9
CC(=O)N[C@H]1CC(=O)N(C(F)(F)F)C1: 0.0

C7H8BrNO (±0.2 kcal/mol)

N#C[C@H]1CCC(=O)[C@@H](Br)C1: 2.3
N#C[C@H]1CCC(=O)[C@H](Br)C1: 0.0

C15H27N4O3PS (±0.3 kcal/mol)

CO[C@H]1C[C@](C(=O)Nc2[nH]nnc2P(C)C)(C(C)C)SCCCO1: 0.7
CO[C@H]1C[C@@](C(=O)Nc2[nH]nnc2P(C)C)(C(C)C)SCCCO1: 0.0

C5H5F2NO4 (±0.2 kcal/mol)

O=C(O)/C=N\OC(=O)CC(F)F: 3.8
O=C(O)/C=N/OC(=O)CC(F)F: 0.0

C4H5N3O2 (±0.19 kcal/mol)

O/N=C/Nc1cocn1: 1.4
O/N=C\Nc1cocn1: 0.0